Conformers of O=C(O)OB(O)[C@H](c1cc(F)nnc1F)C(F)F (calculated, gas phase, atoms numbered as in the SMILES, hydrogens last, ±0.1 kcal/mol)

conformer	shape	relative energy (kcal/mol)
1	O1-C2-O3-H19 0°; O1-C2-O4-B5 2°; C2-O4-B5-O6 -1°; O4-B5-O6-H20 1°; O4-B5-C7-C8 -47°; hydrogen bond O6-H···O1 1.89 Å	0.00
2	O1-C2-O3-H19 0°; O1-C2-O4-B5 1°; C2-O4-B5-O6 -1°; O4-B5-O6-H20 1°; O4-B5-C7-C8 -129°; hydrogen bond O6-H···O1 1.88 Å	0.42
3	O1-C2-O3-H19 -180°; O1-C2-O4-B5 0°; C2-O4-B5-O6 0°; O4-B5-O6-H20 -1°; O4-B5-C7-C8 -104°; hydrogen bond O6-H···O1 1.87 Å	1.82
4	O1-C2-O3-H19 0°; O1-C2-O4-B5 -13°; C2-O4-B5-O6 167°; O4-B5-O6-H20 -1°; O4-B5-C7-C8 -56°	3.04
5	O1-C2-O3-H19 0°; O1-C2-O4-B5 17°; C2-O4-B5-O6 -165°; O4-B5-O6-H20 0°; O4-B5-C7-C8 -91°	3.92